## Bond dissociation enthalpies, calculated (gas phase, 298.15 K, ±0.03 eV)

### COc1c(OC(F)(F)F)cc(C(C)C)nc1Nc1cnco1

bond	radicals formed	bond dissociation enthalpy (eV)
C-O	methyl radical ([CH3]) + CC(C)c1cc(OC(F)(F)F)c([O])c(Nc2cnco2)n1	2.316
C-O	methoxy radical (C[O]) + CC(C)c1cc(OC(F)(F)F)[c]c(Nc2cnco2)n1	4.311
C-O	COc1[c]cc(C(C)C)nc1Nc1cnco1 + [O]C(F)(F)F	4.610
C-O	COc1c([O])cc(C(C)C)nc1Nc1cnco1 + F[C](F)F	3.346
C-F	COc1c(O[C](F)F)cc(C(C)C)nc1Nc1cnco1 + fluorine atom ([F])	5.496
C-C	COc1c(OC(F)(F)F)c[c]nc1Nc1cnco1 + isopropyl radical (C[CH]C)	4.348
C-C	C[CH]c1cc(OC(F)(F)F)c(OC)c(Nc2cnco2)n1 + methyl radical ([CH3])	3.334
C-N	COc1[c]nc(C(C)C)cc1OC(F)(F)F + [NH]c1cnco1	3.428
C-N	COc1c(OC(F)(F)F)cc(C(C)C)nc1[NH] + [c]1cnco1	4.418
C-H	[CH2]Oc1c(OC(F)(F)F)cc(C(C)C)nc1Nc1cnco1 + hydrogen atom ([H])	4.277
C-H	COc1c(OC(F)(F)F)[c]c(C(C)C)nc1Nc1cnco1 + hydrogen atom ([H])	4.969
C-H	COc1c(OC(F)(F)F)cc([C](C)C)nc1Nc1cnco1 + hydrogen atom ([H])	3.750
C-H	[CH2]C(C)c1cc(OC(F)(F)F)c(OC)c(Nc2cnco2)n1 + hydrogen atom ([H])	4.442
N-H	COc1c(OC(F)(F)F)cc(C(C)C)nc1[N]c1cnco1 + hydrogen atom ([H])	3.590
C-H	COc1c(OC(F)(F)F)cc(C(C)C)nc1Nc1[c]nco1 + hydrogen atom ([H])	5.219
C-H	COc1c(OC(F)(F)F)cc(C(C)C)nc1Nc1cn[c]o1 + hydrogen atom ([H])	5.159

### COc1c(S)ccc(O)c1NC(C)=O

bond	radicals formed	bond dissociation enthalpy (eV)
C-O	methyl radical ([CH3]) + CC(=O)Nc1c(O)ccc(S)c1[O]	2.194
C-O	methoxy radical (C[O]) + CC(=O)Nc1[c]c(S)ccc1O	4.453
C-S	COc1[c]ccc(O)c1NC(C)=O + sulfanyl radical ([SH])	3.772
C-O	COc1c(NC(C)=O)[c]ccc1S + hydroxyl radical ([OH])	5.018
C-N	COc1[c]c(O)ccc1S + CC([NH])=O	4.925
C-N	COc1c(S)ccc(O)c1[NH] + acetyl radical (C[C]=O)	3.443
C-C	COc1c(S)ccc(O)c1N[C]=O + methyl radical ([CH3])	3.983
C-H	[CH2]Oc1c(S)ccc(O)c1NC(C)=O + hydrogen atom ([H])	4.261
S-H	COc1c([S])ccc(O)c1NC(C)=O + hydrogen atom ([H])	3.383
C-H	COc1c(S)[c]cc(O)c1NC(C)=O + hydrogen atom ([H])	4.926
C-H	COc1c(S)c[c]c(O)c1NC(C)=O + hydrogen atom ([H])	4.994
O-H	COc1c(S)ccc([O])c1NC(C)=O + hydrogen atom ([H])	3.753
N-H	COc1c(S)ccc(O)c1[N]C(C)=O + hydrogen atom ([H])	4.140
C-H	[CH2]C(=O)Nc1c(O)ccc(S)c1OC + hydrogen atom ([H])	4.243

### COc1c(S)nn(C(F)F)c1NS(=O)(=O)c1ccccc1

bond	radicals formed	bond dissociation enthalpy (eV)
C-O	methyl radical ([CH3]) + [O]c1c(S)nn(C(F)F)c1NS(=O)(=O)c1ccccc1	2.413
C-O	methoxy radical (C[O]) + O=S(=O)(Nc1[c]c(S)nn1C(F)F)c1ccccc1	4.576
C-S	COc1[c]nn(C(F)F)c1NS(=O)(=O)c1ccccc1 + sulfanyl radical ([SH])	3.934
C-N	COC1=C(NS(=O)(=O)c2ccccc2)[N]N=C1S + F[CH]F	3.692
C-F	COc1c(S)nn([CH]F)c1NS(=O)(=O)c1ccccc1 + fluorine atom ([F])	5.145
C-N	COc1[c]n(C(F)F)nc1S + [NH]S(=O)(=O)c1ccccc1	4.733
N-S	COc1c(S)nn(C(F)F)c1[NH] + O=[S](=O)c1ccccc1	2.237
C-S	COc1c(S)nn(C(F)F)c1N[S](=O)=O + phenyl radical ([c]1ccccc1)	3.818
C-H	[CH2]Oc1c(S)nn(C(F)F)c1NS(=O)(=O)c1ccccc1 + hydrogen atom ([H])	4.246
S-H	COc1c([S])nn(C(F)F)c1NS(=O)(=O)c1ccccc1 + hydrogen atom ([H])	3.476
C-H	COc1c(S)nn([C](F)F)c1NS(=O)(=O)c1ccccc1 + hydrogen atom ([H])	4.579
N-H	COc1c(S)nn(C(F)F)c1[N]S(=O)(=O)c1ccccc1 + hydrogen atom ([H])	3.805
C-H	COc1c(S)nn(C(F)F)c1NS(=O)(=O)c1[c]cccc1 + hydrogen atom ([H])	4.958
C-H	COc1c(S)nn(C(F)F)c1NS(=O)(=O)c1c[c]ccc1 + hydrogen atom ([H])	4.927
C-H	COc1c(S)nn(C(F)F)c1NS(=O)(=O)c1cc[c]cc1 + hydrogen atom ([H])	4.876